## Conformers of CN(c1cncc(/C=C/Br)c1)C(F)(F)F (computed, isolated molecules, atoms numbered as in the SMILES, hydrogens last, ±0.4 kJ/mol)

conformer,shape,energy above the lowest (kJ/mol)
1,C1-N2-C3-C4 -27°; C6-C7-C8-C9 -165°; C1-N2-C12-F13 -173°,0.00
2,C1-N2-C3-C4 -73°; C6-C7-C8-C9 -165°; C1-N2-C12-F13 177°,0.39
3,C1-N2-C3-C4 26°; C6-C7-C8-C9 -23°; C1-N2-C12-F13 173°,1.67
4,C1-N2-C3-C4 74°; C6-C7-C8-C9 -23°; C1-N2-C12-F13 -57°,2.38
5,C1-N2-C3-C4 -104°; C6-C7-C8-C9 21°; C1-N2-C12-F13 61°,4.18